# Reaction enthalpies from bond strengths, computed (gas phase, 298.15 K, bond dissociation enthalpies in kJ/mol, machine-learned potential, ±2 kJ/mol)

CSC1COC(Cl)C1 + hydrogen peroxide, OO → water, O + CSC1COC(O)(Cl)C1; broken H-C in CSC1COC(Cl)C1 404.1, O-O in hydrogen peroxide, OO 209.5; formed H-O in water, O 496.4, C-O in CSC1COC(O)(Cl)C1 420.5; ΔH 613.6 - 916.9 = -303.3 kJ/mol